Vibrations, calculated (gas phase, harmonic)

**O=C1NC(=O)[C@@H](CO)[C@H]1[N+](=O)[O-], C5H6N2O5**

Harmonic vibrations (cm^-1): 42, 47, 127, 142, 145, 184, 219, 340, 354, 381, 443, 518, 555, 592, 634, 638, 666, 720, 786, 799, 854, 912, 949, 1015, 1059, 1100, 1130, 1202, 1227, 1266, 1277, 1311, 1339, 1367, 1380, 1398, 1406, 1452, 1525, 1624, 1806, 1858, 3038, 3068, 3113, 3170, 3621, 3778
Zero-point energy: 338 kJ/mol
Entropy at 298.15 K (vibrations below 60 cm^-1 counted as 60): 427.4 J/(mol K)
Rotational constants (GHz): 1.285, 0.931, 0.630

**O=C1NC(=O)[C@H]([N+](=O)[O-])[C@H]1Cl, C4H3ClN2O4**

Harmonic vibrations (cm^-1): 23, 47, 132, 155, 158, 208, 300, 364, 439, 536, 580, 613, 660, 669, 706, 718, 806, 873, 899, 960, 965, 1077, 1204, 1213, 1240, 1291, 1315, 1350, 1382, 1396, 1626, 1827, 1871, 3154, 3177, 3619
Zero-point energy: 225 kJ/mol
Entropy at 298.15 K (vibrations below 60 cm^-1 counted as 60): 410.5 J/(mol K)
Rotational constants (GHz): 1.307, 0.818, 0.700

**O=C1NC(=O)[C@H]([N+](=O)[O-])[C@H]1OC(F)(F)F, C5H3F3N2O5**

Harmonic vibrations (cm^-1): 30, 37, 58, 69, 122, 134, 162, 211, 236, 289, 373, 425, 453, 470, 531, 580, 594, 631, 637, 655, 680, 683, 706, 748, 803, 901, 940, 962, 999, 1109, 1145, 1190, 1210, 1240, 1256, 1267, 1325, 1333, 1349, 1380, 1396, 1415, 1635, 1836, 1879, 3082, 3137, 3616
Zero-point energy: 275 kJ/mol
Entropy at 298.15 K (vibrations below 60 cm^-1 counted as 60): 476.8 J/(mol K)
Rotational constants (GHz): 0.861, 0.526, 0.374